## Reaction thermochemistry (calculated, gas phase, 298.15 K, ±1.8 to 4 kJ/mol)

reaction: type; reaction enthalpy (kJ/mol); ΔG (kJ/mol)
Nc1ccc(C=CCc2ccccc2)cc1 + ClCl ⇌ Nc1ccc(C=CC(Cl)c2ccccc2)cc1 + Cl: chlorination of a saturated carbon; -123; -120
Nc1ccc(C=CCc2ccccc2)cc1 + Br ⇌ Nc1ccc(C(Br)CCc2ccccc2)cc1: addition of hydrogen bromide to the C=C bond; -67; -19
NCC(CC=O)C(=O)NCBr + C ⇌ CCN + O=CCCC(=O)NCBr: exchange of groups with methane; 24; 14
NCC(CC=O)C(=O)NCBr + NO ⇌ NCC(CC=NO)C(=O)NCBr + O: oxime formation; -51; -43
COC(=O)C=CC(C)C + ClCl ⇌ CC(C)C=CC(=O)OCCl + Cl: chlorination of a saturated carbon; -119; -116
COC(=O)C=CC(C)C + O ⇌ CC(C)C=CC(=O)O + CO: hydrolysis of the C(=O)-O bond; 21; 15
CC(=O)Oc1cc(N)cc(OC(C)=O)n1 + C ⇌ CC + CC(=O)Oc1cc(N)cc(OC=O)n1: exchange of groups with methane; 37; 35
CC(=O)Oc1cc(N)cc(OC(C)=O)n1 + ClCl ⇌ CC(=O)Oc1cc(N)c(Cl)c(OC(C)=O)n1 + Cl: chlorination of the aromatic ring; -119; -116
NC(CS)CBr + ClCl ⇌ NC(Cl)(CS)CBr + Cl: chlorination of a saturated carbon; -145; -141
NC(CS)CBr + Cl ⇌ NC(CS)CCl + Br: exchange of bromine for chlorine; 10; 9
Sc1cc(C2CC2)no1 + [H][H] ⇌ CCCc1cc(S)on1: opening of the three-membered ring with hydrogen; -152; -121
Sc1cc(C2CC2)no1 + O[N+](=O)[O-] ⇌ O=[N+]([O-])c1c(C2CC2)noc1S + O: nitration of the aromatic ring with nitric acid; -115; -105
CC1CC1 + ClCl ⇌ CC1(Cl)CC1 + Cl: chlorination of a saturated carbon; -128; -125
CC1CC1 + ClCl ⇌ ClCC1CC1 + Cl: chlorination of a saturated carbon; -121; -120
COC(=O)c1ccc(S(C)(=O)=O)nc1 + O[N+](=O)[O-] ⇌ COC(=O)c1ccc(S(C)(=O)=O)nc1[N+](=O)[O-] + O: nitration of the aromatic ring with nitric acid; -90; -84
COC(=O)c1ccc(S(C)(=O)=O)nc1 + ClCl ⇌ COC(=O)c1ccc(S(=O)(=O)CCl)nc1 + Cl: chlorination of a saturated carbon; -97; -93
CN(C)C1CN1c1ccc(C(F)(F)F)cc1 + O[N+](=O)[O-] ⇌ CN(C)C1CN1c1ccc(C(F)(F)F)cc1[N+](=O)[O-] + O: nitration of the aromatic ring with nitric acid; -105; -97
CN(C)C1CN1c1ccc(C(F)(F)F)cc1 + ClCl ⇌ CN(C)C1C(Cl)N1c1ccc(C(F)(F)F)cc1 + Cl: chlorination of a saturated carbon; -119; -116
CC(=O)CC(C)(C)C(N)=O + C ⇌ CC + CC(C)(CC=O)C(N)=O: exchange of groups with methane; 43; 41
CC(=O)CC(C)(C)C(N)=O + CO ⇌ COC(C)(O)CC(C)(C)C(N)=O: addition of methanol to the carbonyl group; -26; 32
CC1NC(=O)C1c1ccc(F)cc1 + O[N+](=O)[O-] ⇌ CC1NC(=O)C1c1ccc(F)c([N+](=O)[O-])c1 + O: nitration of the aromatic ring with nitric acid; -99; -92
CC1NC(=O)C1c1ccc(F)cc1 + ClCl ⇌ CC1NC(=O)C1c1ccc(F)cc1Cl + Cl: chlorination of the aromatic ring; -125; -122
Nc1ccc(F)cc1NO + ClCl ⇌ Nc1c(Cl)cc(F)cc1NO + Cl: chlorination of the aromatic ring; -125; -122
Nc1ccc(F)cc1NO + ClCl ⇌ Nc1cc(Cl)c(F)cc1NO + Cl: chlorination of the aromatic ring; -111; -110